# Enthalpies of isomers, calculated (isolated molecules, 298.15 K)

## C8H10 (±0.008 eV)

{"isomer": "C#CC/C=C/C1CC1", "enthalpy_above_the_lowest_of_these_ev": 0.000}
{"isomer": "C#CC/C=C\\C1CC1", "enthalpy_above_the_lowest_of_these_ev": 0.069}

## C8H16NOP (±0.02 eV)

{"isomer": "CN(C)/C=C/C(=O)CP(C)C", "enthalpy_above_the_lowest_of_these_ev": 0.573}
{"isomer": "CN(/C=C/P(C)C)C[C@H]1CO1", "enthalpy_above_the_lowest_of_these_ev": 1.984}
{"isomer": "C=CC/N=C(\\CP(C)C)OC", "enthalpy_above_the_lowest_of_these_ev": 1.098}
{"isomer": "C=CCCNC(=O)CP(C)C", "enthalpy_above_the_lowest_of_these_ev": 0.000}
{"isomer": "C=C(C)CC(=N)OCP(C)C", "enthalpy_above_the_lowest_of_these_ev": 0.704}
{"isomer": "CP(C)COC(=N)CC1CC1", "enthalpy_above_the_lowest_of_these_ev": 1.141}

## C7H7FO (±0.008 eV)

{"isomer": "C#CC[C@H](C=O)/C=C/F", "enthalpy_above_the_lowest_of_these_ev": 0.008}
{"isomer": "C#CC[C@H](C=O)/C=C\\F", "enthalpy_above_the_lowest_of_these_ev": 0.000}